# Electron affinities of radicals, computed (gas phase, 298.15 K, machine-learned potential, ±0.02 eV)

radical,anion,electron affinity (eV)
CC(=O)[N][SiH2]Cc1ccc(Cl)cc1,CC(=O)[N-][SiH2]Cc1ccc(Cl)cc1,3.365